Calculated electron affinities of radicals (gas phase, 298.15 K, machine-learned potential, ±1.9 kJ/mol)

| radical | anion | electron affinity (kJ/mol) |
| --- | --- | --- |
| [CH2]S(=O)C1CNC1=O | [CH2-]S(=O)C1CNC1=O | 193.8 |
| CS(=O)[C]1CNC1=O | CS(=O)[C-]1CNC1=O | 245.9 |
| CS(=O)C1C[N]C1=O | CS(=O)C1C[N-]C1=O | 327.5 |
| CS[C]1C(=O)NC1CF | CS[C-]1C(=O)NC1CF | 200.1 |
| CS[C]1C(=O)NC1CO | CS[C-]1C(=O)NC1CO | 195.4 |
| CSC1C(=O)NC1C[O] | CSC1C(=O)NC1C[O-] | 250.9 |
| [NH]C(=O)C1CC(=O)N1 | [NH-]C(=O)C1CC(=O)N1 | 335.6 |
| NC(=O)[C]1CC(=O)N1 | NC(=O)[C-]1CC(=O)N1 | 142.9 |
| NC(=O)C1[CH]C(=O)N1 | NC(=O)C1[CH-]C(=O)N1 | 214.2 |
| NC(=O)C1CC(=O)[N]1 | NC(=O)C1CC(=O)[N-]1 | 317.4 |
| [NH]C1CNC1=O | [NH-]C1CNC1=O | 123.4 |
| N[C]1CNC1=O | N[C-]1CNC1=O | 111.3 |
| NCC1[N]C(=O)C1S | NCC1[N-]C(=O)C1S | 311.4 |
| NCC1NC(=O)[C]1S | NCC1NC(=O)[C-]1S | 203.6 |
| NCC1NC(=O)C1[S] | NCC1NC(=O)C1[S-] | 253.1 |